## Calculated conformers (gas phase, atoms numbered as in the SMILES, hydrogens last, from a machine-learned potential, ±0.004 eV)

### FC(F)(F)C1CCN(C(F)(F)F)CC1

conformer: shape | ΔE (eV)
1: F1-C2-C5-C6 -58°; C7-N8-C9-F10 64°; C2 on C5 equatorial; C9 on N8 equatorial | 0.000
2: F1-C2-C5-C6 -58°; C7-N8-C9-F10 176°; C2 on C5 axial; C9 on N8 equatorial | 0.090
3: F1-C2-C5-C6 64°; C7-N8-C9-F10 58° | 0.229
4: F1-C2-C5-C6 67°; C7-N8-C9-F10 -48° | 0.250
5: F1-C2-C5-C6 59°; C7-N8-C9-F10 50° | 0.258

### O=C(Nc1ccccc1)N[C@H]1CCCc2ncnnc21

1: O1-C2-N3-C4 -3°; C2-N3-C4-C5 15°; O1-C2-N10-C11 -10°; C2-N10-C11-C12 78°; hydrogen bond N10-H···N19 2.14 Å | 0.000
2: O1-C2-N3-C4 -2°; C2-N3-C4-C5 -167°; O1-C2-N10-C11 -153°; C2-N10-C11-C12 145°; hydrogen bond N3-H···N19 1.99 Å | 0.031
3: O1-C2-N3-C4 0°; C2-N3-C4-C5 -172°; O1-C2-N10-C11 -11°; C2-N10-C11-C12 77° | 0.087

### C=CO[C@H](C=C)C(N)=O

1: C1-C2-O3-C4 -6°; C2-O3-C4-C5 -163°; O3-C4-C5-C6 2°; O3-C4-C7-N8 26°; C4-C7-N8-H17 -8° | 0.000
2: C1-C2-O3-C4 -5°; C2-O3-C4-C5 -166°; O3-C4-C5-C6 132°; O3-C4-C7-N8 33°; C4-C7-N8-H17 -174° | 0.032
3: C1-C2-O3-C4 -6°; C2-O3-C4-C5 -163°; O3-C4-C5-C6 -134°; O3-C4-C7-N8 31°; C4-C7-N8-H17 -11° | 0.035
4: C1-C2-O3-C4 173°; C2-O3-C4-C5 -82°; O3-C4-C5-C6 1°; O3-C4-C7-N8 5°; C4-C7-N8-H17 -3° | 0.041
5: C1-C2-O3-C4 -170°; C2-O3-C4-C5 -165°; O3-C4-C5-C6 133°; O3-C4-C7-N8 24°; C4-C7-N8-H17 -177° | 0.107

### CSc1cc(C2CC2)ccn1

1: C1-S2-C3-C4 180°; C4-C5-C6-C7 -146° | 0.000
2: C1-S2-C3-C4 179°; C4-C5-C6-C7 -126° | 0.070
3: C1-S2-C3-C4 180°; C4-C5-C6-C7 -134° | 0.072

### O=S(=O)(Nc1ccncc1B(O)O)c1ccc2c(c1)CCCC2

1: O1-S2-N4-C5 -61°; S2-N4-C5-C6 45°; C9-C10-B11-O12 180°; C10-B11-O12-H28 -179°; C10-B11-O13-H29 179°; hydrogen bond N4-H···O12 1.92 Å | 0.000
2: O1-S2-N4-C5 168°; S2-N4-C5-C6 46°; C9-C10-B11-O12 -1°; C10-B11-O12-H28 179°; C10-B11-O13-H29 -179°; hydrogen bond N4-H···O13 1.92 Å | 0.001
3: O1-S2-N4-C5 168°; S2-N4-C5-C6 43°; C9-C10-B11-O12 0°; C10-B11-O12-H28 180°; C10-B11-O13-H29 -179°; hydrogen bond N4-H···O13 1.92 Å | 0.014
4: O1-S2-N4-C5 -59°; S2-N4-C5-C6 34°; C9-C10-B11-O12 2°; C10-B11-O12-H28 180°; C10-B11-O13-H29 -178°; hydrogen bond N4-H···O13 1.91 Å | 0.015
5: O1-S2-N4-C5 31°; S2-N4-C5-C6 4°; C9-C10-B11-O12 -3°; C10-B11-O12-H28 180°; C10-B11-O13-H29 179°; hydrogen bond N4-H···O13 1.90 Å | 0.137

### C[S@](=O)[C@H]1CC[C@H](C=O)C1

1: C1-S2-C4-C5 69°; C6-C7-C8-O9 -108° | 0.000
2: C1-S2-C4-C5 170°; C6-C7-C8-O9 -113° | 0.021
3: C1-S2-C4-C5 64°; C6-C7-C8-O9 -5° | 0.025
4: C1-S2-C4-C5 63°; C6-C7-C8-O9 -4° | 0.040
5: C1-S2-C4-C5 173°; C6-C7-C8-O9 -119° | 0.074